(MgS)3 clusters by shape (±0.4 kcal/mol), computed

shape	neighbours per atom	length × width × height (Å)	energy above the lowest (kcal/mol)
flat ring	2.0	4.2 × 4.2 × 0.0	0.0
chain	1.7	9.2 × 2.6 × 0.2	76.6

Lowest (Å):
Mg (1.85, -0.02, 0.01); S (1.27, 2.17, 0.01); Mg (-0.92, 1.59, -0.01); S (-2.53, -0.01, -0.03); Mg (-0.93, -1.62, -0.02); S (1.26, -2.21, -0.01)


(NaI)20 clusters by shape (±0.4 kcal/mol)

shape                         neighbours per atom  length × width × height (Å)  energy above the lowest of the shapes tried (kcal/mol)
stack of 4 rings of 10 atoms  3.5                  10.2 × 9.8 × 9.6             51.6
block of 2 × 4 × 5 atoms      4.1                  12.6 × 9.6 × 3.6             0.0
stack of 5 rings of 8 atoms   3.6                  12.5 × 7.8 × 7.7             37.9
hollow cage                   3.0                  13.7 × 12.6 × 7.4            66.0

Lowest (Å):
40
Na20I20
Na      0.317      0.223      0.219
I      -0.181     -0.121      3.164
Na      0.215      0.087      6.207
I      -0.191     -0.118      9.250
Na      0.300      0.227     12.194
I      -0.173      3.175     -0.105
Na      0.087      3.044      3.072
I      -0.187      3.130      6.206
Na      0.080      3.047      9.342
I      -0.186      3.178     12.516
Na      0.193      6.259      0.079
I      -0.139      6.171      3.141
Na      0.155      6.286      6.205
I      -0.140      6.173      9.272
Na      0.186      6.263     12.335
I      -0.122      9.306      0.044
Na      0.183      9.251      3.104
I      -0.139      9.448      6.205
Na      0.183      9.252      9.308
I      -0.124      9.308     12.367
I       3.258      0.000      0.048
Na      2.950      0.058      3.108
I       3.274     -0.139      6.210
Na      2.940      0.057      9.311
I       3.242     -0.000     12.370
Na      2.946      3.047      0.080
I       3.276      3.137      3.143
Na      2.991      3.024      6.208
I       3.270      3.136      9.276
Na      2.934      3.046     12.338
I       3.311      6.132     -0.102
Na      3.048      6.264      3.072
I       3.330      6.182      6.208
Na      3.048      6.262      9.344
I       3.304      6.131     12.522
Na      2.820      9.083      0.218
I       3.315      9.430      3.162
Na      2.920      9.224      6.207
I       3.317      9.429      9.252
Na      2.817      9.082     12.198